**Proton affinities of CCc1nc(CO)cs1, calculated (gas phase, 298.15 K, from a machine-learned potential, ±0.5 kcal/mol)**

ion formed	atom	proton affinity (kcal/mol)
CCc1[nH+]c(CO)cs1	N	226.1